# Enthalpies of isomers, calculated (gas phase, 298.15 K)

## C7H14F3N3O (±1 kJ/mol)

isomer: ΔH relative to the lowest isomer listed (kJ/mol)
- NC[C@@H]1CC[C@@H](NN)[C@@H]1OC(F)(F)F: 1.1
- NC[C@@H]1CC[C@H](NN)[C@H]1OC(F)(F)F: 2.9
- NC[C@@H]1CC[C@H](NN)[C@@H]1OC(F)(F)F: 0.0
- NC[C@@H]1CC[C@@H](NN)[C@H]1OC(F)(F)F: 1.2

## C5H10FNO2 (±1.7 kJ/mol)

- NC[C@@H](CF)CC(=O)O: 15.2
- OC[C@@H]1CN(F)CCO1: 293.2
- CN(CF)C(=O)CCO: 51.1
- COC(=O)[C@@H](N)CCF: 53.3
- COCCN(C=O)CF: 107.2
- NCCC(=O)OCCF: 55.3
- NC[C@@H](F)CCC(=O)O: 0.0
- O=C(CF)NCCCO: 34.5

## C10H9F2N (±2 kJ/mol)

- FC/C=C/C=N/c1ccc(F)cc1: 121.8
- Nc1ccc([C@@H]2C=C2C(F)F)cc1: 231.2
- N#C[C@@H](CCF)c1ccc(F)cc1: 42.4
- N#Cc1ccc(C[C@@H](F)CF)cc1: 33.3
- N#Cc1ccc(CCC(F)F)cc1: 0.0

## C7H8F2 (±1.7 kJ/mol)

- C=CC[C@@H]1C=C1C(F)F: 122.2
- C=C(C)C=C=CC(F)F: 0.0

## C7H11NO3 (±0.9 kJ/mol)

- COC/C=C\C=N/CC(=O)O: 17.4
- COC/C=C\C=N\CC(=O)O: 7.5
- COC/C=C/C=N/CC(=O)O: 0.0
- COC/C=C/C=N\CC(=O)O: 3.4

## C12H17NO4S (±3 kJ/mol)

- CC(C)(C)c1cccc(S(=O)(=O)NCC(=O)O)c1: 10.4
- O=C[C@@H]1CSCO[C@@H]1/C=C(/C(=O)O)[C@H]1CCNC1: 159.6
- C[C@@H](CS(C)(=O)=O)OC(=O)Cc1ccc(N)cc1: 18.1
- CC(C)(C)CNS(=O)(=O)c1cccc(C(=O)O)c1: 0.0
- CC(=O)c1c(OC(C)(C)C)ccnc1S(C)(=O)=O: 129.1

## C16H17FN4O (±1.3 kJ/mol)

- CC(=O)/C(=C/[C@@]1(F)CCCNC1)c1ccnc2ccnnc12: 0.0
- CC(=O)/C(=C\[C@@]1(F)CCCNC1)c1ccnc2ccnnc12: 4.7

## C11H19OP (±1 kJ/mol)

- C=C/C=C(\C(=O)C(C)(C)C)P(C)C: 0.0
- C=C/C=C(/C(=O)C(C)(C)C)P(C)C: 3.7